## Bonds broken and formed (computed, gas phase, 298.15 K, bond dissociation enthalpies in kcal/mol, ±0.5 kcal/mol)

COCC=CN=[N+]=[N-] + [H][H] (hydrogen) -> CO (methanol) + CC=CN=[N+]=[N-]; broken O-C in COCC=CN=[N+]=[N-] 67.4, H-H in [H][H] (hydrogen) 104.1; formed O-H in CO (methanol) 104.7, C-H in CC=CN=[N+]=[N-] 84.6; ΔH 171.5 - 189.3 = -17.8 kcal/mol